Calculated reaction energies (isolated molecules, 298.15 K, ±2 kJ/mol)

reaction,type,heat of reaction (kJ/mol),ΔG (kJ/mol)
ClC1(Br)Cc2n[nH]nc21 + Cl ⇌ BrC1Cc2n[nH]nc21 + ClCl,reverse of the chlorination of a saturated carbon,106.7,104.1
NC1Cc2n[nH]nc21 + Br ⇌ BrC1Cc2n[nH]nc21 + N,reverse of the exchange of bromine for amino,-7.8,-10.3
ClC1c2n[nH]nc2C1Br + Cl ⇌ BrC1Cc2n[nH]nc21 + ClCl,reverse of the chlorination of a saturated carbon,114.1,112.4
C1=Cc2n[nH]nc21 + Br ⇌ BrC1Cc2n[nH]nc21,reverse of the loss of hydrogen bromide,-160.9,-115.8
ClC1NCCCS1 + Br ⇌ BrC1NCCCS1 + Cl,reverse of the exchange of bromine for chlorine,-12.4,-12.6
ClC1(Br)NCCCS1 + Cl ⇌ BrC1NCCCS1 + ClCl,reverse of the chlorination of a saturated carbon,99.9,96.2
ClC1CCSC(Br)N1 + Cl ⇌ BrC1NCCCS1 + ClCl,reverse of the chlorination of a saturated carbon,127.2,124.7
O=S1CCCNC1Br + O ⇌ BrC1NCCCS1 + OO,reverse of the oxidation of the sulfur atom with hydrogen peroxide,216.1,210.3
O=[N+]([O-])c1[nH]nnc1OCCBr + O ⇌ BrCCOc1c[nH]nn1 + O[N+](=O)[O-],reverse of the nitration of the aromatic ring with nitric acid,95.0,88.2
CBr + CCOc1c[nH]nn1 ⇌ BrCCOc1c[nH]nn1 + C,reverse of the exchange of groups with methane,-12.0,-5.1
C=COc1c[nH]nn1 + Br ⇌ BrCCOc1c[nH]nn1,reverse of the loss of hydrogen bromide,-65.7,-18.9
Clc1[nH]nnc1OCCBr + Cl ⇌ BrCCOc1c[nH]nn1 + ClCl,reverse of the chlorination of the aromatic ring,98.9,96.5
NCCc1nn[nH]n1 + Br ⇌ BrCCc1nn[nH]n1 + N,reverse of the exchange of bromine for amino,-17.4,-21.5
C=Cc1nn[nH]n1 + Br ⇌ BrCCc1nn[nH]n1,reverse of the loss of hydrogen bromide,-61.7,-19.6
ClC(Br)Cc1nn[nH]n1 + Cl ⇌ BrCCc1nn[nH]n1 + ClCl,reverse of the chlorination of a saturated carbon,110.6,106.3